**Bonds broken and formed, computed (isolated molecules, 298.15 K, bond dissociation enthalpies in kJ/mol, from a machine-learned potential, ±2 kJ/mol)**

C=NC(=O)CC(=O)O + N (ammonia) -> NO (hydroxylamine) + C=NC(=O)CC=O
Broken: O-C in C=NC(=O)CC(=O)O 458.2, N-H in N (ammonia) 448.6
Formed: O-N in NO (hydroxylamine) 265.9, C-H in C=NC(=O)CC=O 375.7
ΔH = 906.8 - 641.6 = 265.2 kJ/mol

C=NC(=O)CC(F)F + C (methane) -> CCC(F)F + C=NC=O
Broken: C-C in C=NC(=O)CC(F)F 297.7, C-H in C (methane) 438.0
Formed: C-C in CCC(F)F 387.5, C-H in C=NC=O 307.9
ΔH = 735.7 - 695.4 = 40.3 kJ/mol